Computed proton affinities (gas phase, 298.15 K, machine-learned potential, ±2 kJ/mol)

**CC(=O)Nc1ccc(C=O)o1**

| ion formed | atom | proton affinity (kJ/mol) |
| --- | --- | --- |
| CC(=O)Nc1ccc(C=[OH+])o1 | O | 903 |
| CC(=[OH+])Nc1ccc(C=O)o1 | O | 849 |

**CC(=O)Nc1ccc(Cc2ccccc2)o1**

| ion formed | atom | proton affinity (kJ/mol) |
| --- | --- | --- |
| CC(=[OH+])Nc1ccc(Cc2ccccc2)o1 | O | 907 |

**CC(=O)Nc1ccc(O)o1**

| ion formed | atom | proton affinity (kJ/mol) |
| --- | --- | --- |
| CC(=[OH+])Nc1ccc(O)o1 | O | 894 |
| CC(=O)Nc1ccc([OH2+])o1 | O | 713 |